**Reaction enthalpies from bond strengths (calculated, gas phase, 298.15 K, bond dissociation enthalpies in kJ/mol, ±3 kJ/mol)**

COC(=O)C1CCC(=O)C(c2ccccc2)C1 + chlorine (ClCl) -> O=C1CCC(Cl)CC1c1ccccc1 + COC(=O)Cl: ΔH -89.0 kJ/mol
  broken: C-C in COC(=O)C1CCC(=O)C(c2ccccc2)C1 387.3, Cl-Cl in chlorine (ClCl) 242.0
  formed: C-Cl in O=C1CCC(Cl)CC1c1ccccc1 358.6, C-Cl in COC(=O)Cl 359.7

CC(=O)C1CCCc2ocnc21 + chlorine (ClCl) -> CC(=O)C1CCC(Cl)c2ocnc21 + hydrogen chloride (Cl): ΔH -123.4 kJ/mol
  broken: C-H in CC(=O)C1CCCc2ocnc21 358.9, Cl-Cl in chlorine (ClCl) 242.0
  formed: C-Cl in CC(=O)C1CCC(Cl)c2ocnc21 293.2, H-Cl in hydrogen chloride (Cl) 431.1